Computed reaction enthalpies from bond strengths (gas phase, 298.15 K, bond dissociation enthalpies in kcal/mol, from a machine-learned potential, ±0.7 kcal/mol):

CC(=O)Oc1ccc2ccc(C(=O)O)cc2n1 + water (O) → O=C(O)O + CC(=O)Oc1ccc2ccccc2n1
Broken: C-C in CC(=O)Oc1ccc2ccc(C(=O)O)cc2n1 106.6, O-H in water (O) 118.6
Formed: C-O in O=C(O)O 111.2, C-H in CC(=O)Oc1ccc2ccccc2n1 112.9
ΔH = 225.2 - 224.1 = 1.1 kcal/mol